Conformers (computed, isolated molecules, atoms numbered as in the SMILES, hydrogens last, machine-learned potential, ±0.1 kcal/mol)

CN([C@@H]1CCCCCS1)[C@@H]1N[C@H]2C[C@@H]2C[C@H]1C(=O)O

conformer: shape | energy above the lowest (kcal/mol)
- 1: C1-N2-C3-C4 82°; C1-N2-C10-N11 70°; C15-C16-C17-O18 59°; C16-C17-O19-H43 -179° | 0.00
- 2: C1-N2-C3-C4 62°; C1-N2-C10-N11 37°; C15-C16-C17-O18 73°; C16-C17-O19-H43 178° | 0.27
- 3: C1-N2-C3-C4 -168°; C1-N2-C10-N11 60°; C15-C16-C17-O18 -16°; C16-C17-O19-H43 -4°; hydrogen bond O19-H···N2 1.69 Å | 0.33
- 4: C1-N2-C3-C4 -170°; C1-N2-C10-N11 60°; C15-C16-C17-O18 59°; C16-C17-O19-H43 -179° | 0.50
- 5: C1-N2-C3-C4 -161°; C1-N2-C10-N11 65°; C15-C16-C17-O18 -26°; C16-C17-O19-H43 -2°; hydrogen bond O19-H···N2 1.73 Å | 1.67

CN([C@@H]1CCCCN1)[C@@H]1CC[C@H]2CCC[C@@H]21

- 1: C1-N2-C3-C4 -81°; C1-N2-C9-C10 46°; N2 on C3 equatorial | 0.00
- 2: C1-N2-C3-C4 62°; C1-N2-C9-C10 50°; N2 on C3 equatorial | 0.82
- 3: C1-N2-C3-C4 78°; C1-N2-C9-C10 -46°; N2 on C3 equatorial | 0.98
- 4: C1-N2-C3-C4 -169°; C1-N2-C9-C10 60°; N2 on C3 equatorial | 1.70
- 5: C1-N2-C3-C4 76°; C1-N2-C9-C10 -164°; N2 on C3 equatorial | 1.77

CN([C@@H]1CCCCN1)[C@H]1CC[C@@H]2CCC[C@@H]21

- 1: C1-N2-C3-C4 64°; C1-N2-C9-C10 178°; N2 on C3 equatorial | 0.00
- 2: C1-N2-C3-C4 -49°; C1-N2-C9-C10 -49°; N2 on C3 axial | 0.47
- 3: C1-N2-C3-C4 -44°; C1-N2-C9-C10 -45°; N2 on C3 equatorial | 1.31
- 4: C1-N2-C3-C4 80°; C1-N2-C9-C10 85°; N2 on C3 equatorial | 1.53
- 5: C1-N2-C3-C4 -159°; C1-N2-C9-C10 -39°; N2 on C3 equatorial | 2.08

CN([C@@H]1CCCCOS1)[C@@]12OC[C@@H](F)[C@@H]1OCCC[C@@H]2[Si](C)(C)C

- 1: C1-N2-C3-C4 96°; C1-N2-C10-O11 -38°; C19-C20-Si21-C22 76° | 0.00
- 2: C1-N2-C3-C4 43°; C1-N2-C10-O11 175°; C19-C20-Si21-C22 75° | 0.04
- 3: C1-N2-C3-C4 34°; C1-N2-C10-O11 42°; C19-C20-Si21-C22 169° | 0.33
- 4: C1-N2-C3-C4 47°; C1-N2-C10-O11 52°; C19-C20-Si21-C22 -69° | 0.50
- 5: C1-N2-C3-C4 55°; C1-N2-C10-O11 -173°; C19-C20-Si21-C22 -43° | 1.01

CN([C@@H]1CCCCOS1)[C@@]12OC[C@H](F)[C@@H]1OCCC[C@H]2[Si](C)(C)C

- 1: C1-N2-C3-C4 56°; C1-N2-C10-O11 -66°; C19-C20-Si21-C22 56° | 0.00
- 2: C1-N2-C3-C4 82°; C1-N2-C10-O11 75°; C19-C20-Si21-C22 168° | 0.52
- 3: C1-N2-C3-C4 42°; C1-N2-C10-O11 176°; C19-C20-Si21-C22 51° | 1.70
- 4: C1-N2-C3-C4 47°; C1-N2-C10-O11 -61°; C19-C20-Si21-C22 171° | 2.17
- 5: C1-N2-C3-C4 42°; C1-N2-C10-O11 -76°; C19-C20-Si21-C22 171° | 2.61

CN([C@@H]1CCCCOS1)[C@@]12OC[C@H](F)[C@H]1OCCC[C@H]2[Si](C)(C)C

- 1: C1-N2-C3-C4 49°; C1-N2-C10-O11 -70°; C19-C20-Si21-C22 33° | 0.00
- 2: C1-N2-C3-C4 42°; C1-N2-C10-O11 45°; C19-C20-Si21-C22 46° | 2.00
- 3: C1-N2-C3-C4 60°; C1-N2-C10-O11 32°; C19-C20-Si21-C22 -177° | 3.56
- 4: C1-N2-C3-C4 66°; C1-N2-C10-O11 60°; C19-C20-Si21-C22 25° | 4.25
- 5: C1-N2-C3-C4 78°; C1-N2-C10-O11 173°; C19-C20-Si21-C22 43° | 5.15